# Conformers of OCC[C@H]1CCN(CO)CO1 (computed, gas phase, atoms numbered as in the SMILES, hydrogens last, ±0.1 kcal/mol)

conformer: shape | ΔE (kcal/mol)
- 1: H12-O1-C2-C3 47°; O1-C2-C3-C4 -71°; C2-C3-C4-C5 -66°; C6-N7-C8-O9 -64°; N7-C8-O9-H24 178°; C3 on C4 equatorial; C8 on N7 equatorial; hydrogen bond O1-H···O11 1.98 Å | 0.00
- 2: H12-O1-C2-C3 76°; O1-C2-C3-C4 -52°; C2-C3-C4-C5 -169°; C6-N7-C8-O9 -64°; N7-C8-O9-H24 178°; C3 on C4 equatorial; C8 on N7 equatorial | 0.72
- 3: H12-O1-C2-C3 176°; O1-C2-C3-C4 56°; C2-C3-C4-C5 58°; C6-N7-C8-O9 167°; N7-C8-O9-H24 -51°; C3 on C4 equatorial; C8 on N7 equatorial | 1.05
- 4: H12-O1-C2-C3 -179°; O1-C2-C3-C4 81°; C2-C3-C4-C5 -58°; C6-N7-C8-O9 167°; N7-C8-O9-H24 -52°; C3 on C4 equatorial; C8 on N7 equatorial | 1.66
- 5: H12-O1-C2-C3 -179°; O1-C2-C3-C4 81°; C2-C3-C4-C5 -58°; C6-N7-C8-O9 -61°; N7-C8-O9-H24 -78°; C3 on C4 equatorial; C8 on N7 equatorial | 2.05